## Bonds broken and formed, calculated (isolated molecules, 298.15 K, bond dissociation enthalpies in kJ/mol, ±2 kJ/mol)

C=CCCC(N)c1cccs1 + Cl (hydrogen chloride) → NC(CCCl)c1cccs1 + C=C (ethylene); broken C-C in C=CCCC(N)c1cccs1 419.2, Cl-H in Cl (hydrogen chloride) 431.1; formed C-Cl in NC(CCCl)c1cccs1 358.2, C-H in C=C (ethylene) 462.1; ΔH 850.3 - 820.3 = 30.0 kJ/mol